Electron affinities of radicals (computed, isolated molecules, 298.15 K, ±2 kJ/mol):

| radical | anion | electron affinity (kJ/mol) |
| --- | --- | --- |
| N#C[C]1CCC(CO)C1 | N#C[C-]1CCC(CO)C1 | 124 |
| N#CC1CCC(C[O])C1 | N#CC1CCC(C[O-])C1 | 237 |
| CSCC=CC([NH])=O | CSCC=CC([NH-])=O | 301 |
| N#C[C](N)C[SiH3] | N#C[C-](N)C[SiH3] | 101 |
| CC(C)C1CC([NH])CO1 | CC(C)C1CC([NH-])CO1 | 105 |